Computed conformers (isolated molecules, atoms numbered as in the SMILES, hydrogens last, ±0.4 kJ/mol)

**N[C@@H]1CS[C@@H]2N[C@@H](OCc3cnnc(S(N)(=O)=O)c3)O[C@H]2C1**

{"conformer": "1", "shape": "H23-N1-C2-C3 -49°; N6-C7-O8-C9 163°; C7-O8-C9-C10 -90°; O8-C9-C10-C11 139°; N13-C14-S15-N16 28°; N1 on C2 axial; N6 on C5 equatorial; O20 on C21 equatorial", "delta_e_kj_per_mol": 0.0}
{"conformer": "2", "shape": "H23-N1-C2-C3 176°; N6-C7-O8-C9 180°; C7-O8-C9-C10 175°; O8-C9-C10-C11 -43°; N13-C14-S15-N16 -36°; N1 on C2 axial; N6 on C5 equatorial; O20 on C21 equatorial", "delta_e_kj_per_mol": 7.1}
{"conformer": "3", "shape": "H23-N1-C2-C3 56°; N6-C7-O8-C9 -179°; C7-O8-C9-C10 81°; O8-C9-C10-C11 -162°; N13-C14-S15-N16 29°; N1 on C2 axial; N6 on C5 equatorial; O20 on C21 equatorial", "delta_e_kj_per_mol": 7.9}
{"conformer": "4", "shape": "H23-N1-C2-C3 46°; N6-C7-O8-C9 -177°; C7-O8-C9-C10 179°; O8-C9-C10-C11 -171°; N13-C14-S15-N16 -51°; N1 on C2 axial; N6 on C5 equatorial; O20 on C21 equatorial", "delta_e_kj_per_mol": 11.5}
{"conformer": "5", "shape": "H23-N1-C2-C3 -66°; N6-C7-O8-C9 172°; C7-O8-C9-C10 -94°; O8-C9-C10-C11 161°; N13-C14-S15-N16 54°", "delta_e_kj_per_mol": 14.9}

**N[C@@H]1CSC[C@H](C=O)c2ccccc21**

{"conformer": "1", "shape": "H15-N1-C2-C3 -63°; C5-C6-C7-O8 1°", "delta_e_kj_per_mol": 0.0}
{"conformer": "2", "shape": "H15-N1-C2-C3 175°; C5-C6-C7-O8 1°", "delta_e_kj_per_mol": 4.6}
{"conformer": "3", "shape": "H15-N1-C2-C3 -53°; C5-C6-C7-O8 14°", "delta_e_kj_per_mol": 10.4}
{"conformer": "4", "shape": "H15-N1-C2-C3 65°; C5-C6-C7-O8 -4°", "delta_e_kj_per_mol": 12.5}
{"conformer": "5", "shape": "H15-N1-C2-C3 177°; C5-C6-C7-O8 136°", "delta_e_kj_per_mol": 15.8}

**N[C@@H]1CSC[C@@H]1CCO**

{"conformer": "1", "shape": "H10-N1-C2-C3 -69°; C5-C6-C7-C8 -63°; C6-C7-C8-O9 -78°; C7-C8-O9-H22 65°; hydrogen bond O9-H···N1 1.86 Å", "delta_e_kj_per_mol": 0.0}
{"conformer": "2", "shape": "H10-N1-C2-C3 -68°; C5-C6-C7-C8 -178°; C6-C7-C8-O9 -56°; C7-C8-O9-H22 -177°", "delta_e_kj_per_mol": 5.9}
{"conformer": "3", "shape": "H10-N1-C2-C3 -164°; C5-C6-C7-C8 180°; C6-C7-C8-O9 75°; C7-C8-O9-H22 178°", "delta_e_kj_per_mol": 8.2}
{"conformer": "4", "shape": "H10-N1-C2-C3 -86°; C5-C6-C7-C8 -87°; C6-C7-C8-O9 57°; C7-C8-O9-H22 -78°; hydrogen bond O9-H···N1 1.95 Å", "delta_e_kj_per_mol": 8.4}
{"conformer": "5", "shape": "H10-N1-C2-C3 44°; C5-C6-C7-C8 61°; C6-C7-C8-O9 58°; C7-C8-O9-H22 65°", "delta_e_kj_per_mol": 8.9}

**N[C@@H]1CSC[C@H]1CCO**

{"conformer": "1", "shape": "H10-N1-C2-C3 -62°; C5-C6-C7-C8 -170°; C6-C7-C8-O9 -80°; C7-C8-O9-H22 62°; hydrogen bond O9-H···N1 1.86 Å", "delta_e_kj_per_mol": 0.0}
{"conformer": "2", "shape": "H10-N1-C2-C3 51°; C5-C6-C7-C8 173°; C6-C7-C8-O9 51°; C7-C8-O9-H22 -78°; hydrogen bond O9-H···N1 2.04 Å", "delta_e_kj_per_mol": 6.4}
{"conformer": "3", "shape": "H10-N1-C2-C3 -166°; C5-C6-C7-C8 71°; C6-C7-C8-O9 77°; C7-C8-O9-H22 178°", "delta_e_kj_per_mol": 13.9}
{"conformer": "4", "shape": "H10-N1-C2-C3 52°; C5-C6-C7-C8 -64°; C6-C7-C8-O9 -179°; C7-C8-O9-H22 58°", "delta_e_kj_per_mol": 14.2}
{"conformer": "5", "shape": "H10-N1-C2-C3 -53°; C5-C6-C7-C8 -169°; C6-C7-C8-O9 54°; C7-C8-O9-H22 178°", "delta_e_kj_per_mol": 14.9}